Proton affinities of N#CC(Cc1ccncc1)C1CCC1, computed (isolated molecules, 298.15 K, machine-learned potential, ±0.03 eV)

ion formed: atom, proton affinity (eV)
N#CC(Cc1cc[nH+]cc1)C1CCC1: N, 9.793
[NH+]#CC(Cc1ccncc1)C1CCC1: N, 8.400